A relaxed molecule: computed positions (Å); atoms in the order of the SMILES, hydrogens last

O=[N+]([O-])[C@@H]1C[C@H]1Cc1ccccc1

atom  x (Å)   y (Å)   z (Å)
O1    -1.265  1.700   -3.625
N2    -0.239  1.199   -3.189
O3    0.835   1.176   -3.773
C4    -0.278  0.584   -1.863
C5    -1.573  -0.025  -1.413
C6    -1.112  1.266   -0.817
C7    -0.608  1.385   0.609
C8    0.144   0.183   1.111
C9    1.526   0.087   0.945
C10   2.220   -1.037  1.380
C11   1.538   -2.083  1.991
C12   0.160   -1.997  2.167
C13   -0.529  -0.871  1.728
H14   0.664   0.125   -1.617
H15   -1.477  -0.930  -0.831
H16   -2.389  0.023   -2.116
H17   -1.633  2.136   -1.192
H18   -1.470  1.567   1.253
H19   0.032   2.267   0.675
H20   2.063   0.903   0.478
H21   3.291   -1.093  1.246
H22   2.075   -2.955  2.334
H23   -0.376  -2.803  2.648
H24   -1.600  -0.805  1.874